Conformers, computed (isolated molecules, atoms numbered as in the SMILES, hydrogens last, ±0.4 kJ/mol)

NC[C@@H]1C[C@H]([N+](=O)[O-])C(=O)O1

{"conformer": "1", "shape": "H12-N1-C2-C3 -171°; N1-C2-C3-C4 55°; C4-C5-N6-O7 -50°", "energy_above_the_lowest_kj_per_mol": 0.0}
{"conformer": "2", "shape": "H12-N1-C2-C3 174°; N1-C2-C3-C4 -178°; C4-C5-N6-O7 134°", "energy_above_the_lowest_kj_per_mol": 1.2}
{"conformer": "3", "shape": "H12-N1-C2-C3 -66°; N1-C2-C3-C4 59°; C4-C5-N6-O7 134°", "energy_above_the_lowest_kj_per_mol": 3.3}
{"conformer": "4", "shape": "H12-N1-C2-C3 -57°; N1-C2-C3-C4 178°; C4-C5-N6-O7 134°", "energy_above_the_lowest_kj_per_mol": 3.5}
{"conformer": "5", "shape": "H12-N1-C2-C3 -82°; N1-C2-C3-C4 -64°; C4-C5-N6-O7 131°", "energy_above_the_lowest_kj_per_mol": 4.7}

O=C(Nc1nncs1)c1cccnc1

{"conformer": "1", "shape": "O1-C2-N3-C4 1°; C2-N3-C4-N5 -179°; O1-C2-C9-C10 18°", "energy_above_the_lowest_kj_per_mol": 0.0}
{"conformer": "2", "shape": "O1-C2-N3-C4 0°; C2-N3-C4-N5 -178°; O1-C2-C9-C10 -157°", "energy_above_the_lowest_kj_per_mol": 2.5}
{"conformer": "3", "shape": "O1-C2-N3-C4 -154°; C2-N3-C4-N5 179°; O1-C2-C9-C10 44°", "energy_above_the_lowest_kj_per_mol": 29.0}
{"conformer": "4", "shape": "O1-C2-N3-C4 -154°; C2-N3-C4-N5 -176°; O1-C2-C9-C10 -131°", "energy_above_the_lowest_kj_per_mol": 30.6}

N#CC[C@@H]1N[C@H]1OC(F)(F)F

{"conformer": "1", "shape": "C2-C3-C4-N5 38°; N5-C6-O7-C8 157°; C6-O7-C8-F9 179°", "energy_above_the_lowest_kj_per_mol": 0.0}
{"conformer": "2", "shape": "C2-C3-C4-N5 -82°; N5-C6-O7-C8 161°; C6-O7-C8-F9 -62°", "energy_above_the_lowest_kj_per_mol": 2.5}
{"conformer": "3", "shape": "C2-C3-C4-N5 160°; N5-C6-O7-C8 161°; C6-O7-C8-F9 58°", "energy_above_the_lowest_kj_per_mol": 2.7}
{"conformer": "4", "shape": "C2-C3-C4-N5 -72°; N5-C6-O7-C8 159°; C6-O7-C8-F9 -61°", "energy_above_the_lowest_kj_per_mol": 7.1}
{"conformer": "5", "shape": "C2-C3-C4-N5 163°; N5-C6-O7-C8 158°; C6-O7-C8-F9 179°", "energy_above_the_lowest_kj_per_mol": 8.5}

C#CCC(OC)(OC)c1ccc(N)cc1

{"conformer": "1", "shape": "C2-C3-C4-O5 53°; C3-C4-O5-C6 53°; C3-C4-O7-C8 -178°; C3-C4-C9-C10 106°; C11-C12-N13-H27 -26°", "energy_above_the_lowest_kj_per_mol": 0.0}
{"conformer": "2", "shape": "C2-C3-C4-O5 -175°; C3-C4-O5-C6 179°; C3-C4-O7-C8 -52°; C3-C4-C9-C10 -105°; C11-C12-N13-H27 -27°", "energy_above_the_lowest_kj_per_mol": 0.4}
{"conformer": "3", "shape": "C2-C3-C4-O5 -177°; C3-C4-O5-C6 -58°; C3-C4-O7-C8 175°; C3-C4-C9-C10 -95°; C11-C12-N13-H27 156°", "energy_above_the_lowest_kj_per_mol": 7.3}
{"conformer": "4", "shape": "C2-C3-C4-O5 -64°; C3-C4-O5-C6 -175°; C3-C4-O7-C8 58°; C3-C4-C9-C10 94°; C11-C12-N13-H27 156°", "energy_above_the_lowest_kj_per_mol": 7.6}
{"conformer": "5", "shape": "C2-C3-C4-O5 -45°; C3-C4-O5-C6 179°; C3-C4-O7-C8 -59°; C3-C4-C9-C10 76°; C11-C12-N13-H27 -27°", "energy_above_the_lowest_kj_per_mol": 10.0}

O[C@@H](c1cc[nH]c1)c1ccccn1

{"conformer": "1", "shape": "H14-O1-C2-C3 -138°; O1-C2-C3-C4 60°; O1-C2-C8-C9 -168°; hydrogen bond O1-H···N13 1.96 Å", "energy_above_the_lowest_kj_per_mol": 0.0}
{"conformer": "2", "shape": "H14-O1-C2-C3 -120°; O1-C2-C3-C4 -108°; O1-C2-C8-C9 175°; hydrogen bond O1-H···N13 1.95 Å", "energy_above_the_lowest_kj_per_mol": 4.5}
{"conformer": "3", "shape": "H14-O1-C2-C3 53°; O1-C2-C3-C4 -164°; O1-C2-C8-C9 -22°", "energy_above_the_lowest_kj_per_mol": 8.7}
{"conformer": "4", "shape": "H14-O1-C2-C3 175°; O1-C2-C3-C4 175°; O1-C2-C8-C9 -53°", "energy_above_the_lowest_kj_per_mol": 9.5}
{"conformer": "5", "shape": "H14-O1-C2-C3 179°; O1-C2-C3-C4 47°; O1-C2-C8-C9 -34°", "energy_above_the_lowest_kj_per_mol": 12.5}

CC(=O)N[C@@H]1CCC[C@@H](S)C1

{"conformer": "1", "shape": "C1-C2-N4-C5 -177°; C2-N4-C5-C6 -163°; C8-C9-S10-H24 165°; N4 on C5 equatorial; S10 on C9 axial", "energy_above_the_lowest_kj_per_mol": 0.0}
{"conformer": "2", "shape": "C1-C2-N4-C5 -178°; C2-N4-C5-C6 -78°; C8-C9-S10-H24 -57°; N4 on C5 axial; S10 on C9 equatorial", "energy_above_the_lowest_kj_per_mol": 0.6}
{"conformer": "3", "shape": "C1-C2-N4-C5 175°; C2-N4-C5-C6 -79°; C8-C9-S10-H24 -62°; N4 on C5 equatorial; S10 on C9 axial", "energy_above_the_lowest_kj_per_mol": 2.2}
{"conformer": "4", "shape": "C1-C2-N4-C5 178°; C2-N4-C5-C6 64°; C8-C9-S10-H24 57°; N4 on C5 equatorial; S10 on C9 axial", "energy_above_the_lowest_kj_per_mol": 6.1}
{"conformer": "5", "shape": "C1-C2-N4-C5 13°; C2-N4-C5-C6 -151°; C8-C9-S10-H24 -171°; N4 on C5 equatorial; S10 on C9 axial", "energy_above_the_lowest_kj_per_mol": 8.9}